Reaction enthalpies from bond strengths (computed, isolated molecules, 298.15 K, bond dissociation enthalpies in kJ/mol, ±3 kJ/mol):

CC(=O)OC(CN)C(=O)NCC(F)(F)F + hydrogen peroxide, OO -> ONCC(F)(F)F + CC(=O)OC(CN)C(=O)O; broken N-C in CC(=O)OC(CN)C(=O)NCC(F)(F)F 418.4, O-O in hydrogen peroxide, OO 209.5; formed N-O in ONCC(F)(F)F 262.6, C-O in CC(=O)OC(CN)C(=O)O 457.6; ΔH 627.9 - 720.2 = -92.3 kJ/mol